Calculated heats of reaction (isolated molecules, 298.15 K, from a machine-learned potential, ±0.6 kcal/mol)

| reaction | reaction enthalpy (kcal/mol) | Gibbs energy of reaction (kcal/mol) | log10 K |
| --- | --- | --- | --- |
| O=Cc1cocc1C=O + C#N (hydrogen cyanide) -> N#CC(O)c1cocc1C=O | -13.7 | -2.0 | 1.4 |
| O=Cc1cocc1C=O + O (water) -> O=Cc1cocc1C(O)O | -7.7 | 4.4 | -3.2 |
| O=Cc1cocc1C=O + ClCl (chlorine) -> O=Cc1coc(Cl)c1C=O + Cl (hydrogen chloride) | -25.9 | -25.4 | 18.6 |
| O=Cc1cocc1C=O + CO (methanol) -> COC(O)c1cocc1C=O | -12.5 | 0.9 | -0.6 |
| O=Cc1cocc1CO + CO (methanol) -> COC(O)c1cocc1CO | -8.7 | 4.1 | -3.0 |
| O=Cc1cocc1CO -> O=Cc1cocc1C=O + [H][H] (hydrogen) | 19.3 | 9.9 | -7.2 |
| O=Cc1cocc1CO + [H][H] (hydrogen) -> OCc1cocc1CO | -14.0 | -5.4 | 4.0 |
| O=Cc1cocc1CO + C#N (hydrogen cyanide) -> N#CC(O)c1cocc1CO | -10.2 | 0.8 | -0.6 |
| O=Cc1cocc1Cl + O (water) -> OC(O)c1cocc1Cl | -5.0 | 6.2 | -4.6 |
| O=Cc1cocc1Cl + NO (hydroxylamine) -> ON=Cc1cocc1Cl + O (water) | -15.1 | -13.3 | 9.7 |
| O=Cc1cocc1Cl + C#N (hydrogen cyanide) -> N#CC(O)c1cocc1Cl | -9.8 | 1.3 | -0.9 |
| O=Cc1cocc1Cl + O[N+](=O)[O-] (nitric acid) -> O=Cc1coc([N+](=O)[O-])c1Cl + O (water) | -20.7 | -19.5 | 14.3 |
| O=Cc1cocc1F + O[N+](=O)[O-] (nitric acid) -> O=Cc1c(F)coc1[N+](=O)[O-] + O (water) | -20.7 | -19.7 | 14.4 |
| O=Cc1cocc1F + C (methane) -> C=O (formaldehyde) + Cc1cocc1F | 9.3 | 7.9 | -5.8 |
| O=Cc1cocc1F + CN (methylamine) -> CN=Cc1cocc1F + O (water) | -6.1 | -4.9 | 3.6 |
| O=Cc1cocc1F + OO (hydrogen peroxide) -> O=C(O)c1cocc1F + O (water) | -87.2 | -85.8 | 62.9 |
| O=Cc1cocc1O + O[N+](=O)[O-] (nitric acid) -> O=Cc1coc([N+](=O)[O-])c1O + O (water) | -25.0 | -23.9 | 17.5 |
| O=Cc1cocc1O + [H][H] (hydrogen) -> OCc1cocc1O | -12.3 | -3.9 | 2.9 |
| O=Cc1cocc1O + OO (hydrogen peroxide) -> O=C(O)c1cocc1O + O (water) | -87.5 | -86.2 | 63.2 |
| O=Cc1cocc1O + C#N (hydrogen cyanide) -> N#CC(O)c1cocc1O | -6.2 | 4.3 | -3.2 |
| O=[N+]([O-])c1ccoc1 + O[N+](=O)[O-] (nitric acid) -> O=[N+]([O-])c1coc([N+](=O)[O-])c1 + O (water) | -21.5 | -20.4 | 14.9 |
| O=[N+]([O-])c1ccoc1 + ClCl (chlorine) -> O=[N+]([O-])c1coc(Cl)c1 + Cl (hydrogen chloride) | -25.2 | -24.8 | 18.2 |
| O=[N+]([O-])c1ccoc1 + 3 [H][H] (hydrogen) -> Nc1ccoc1 + 2 O (water) | -108.2 | -105.1 | 77.0 |
| O=[N+]([O-])c1ccoc1 + ClCl (chlorine) -> O=[N+]([O-])c1ccoc1Cl + Cl (hydrogen chloride) | -23.7 | -23.3 | 17.0 |
| OCc1cocc1Br + O[N+](=O)[O-] (nitric acid) -> O=[N+]([O-])c1occ(Br)c1CO + O (water) | -25.4 | -23.5 | 17.2 |
| OCc1cocc1Br + ClCl (chlorine) -> OCc1coc(Cl)c1Br + Cl (hydrogen chloride) | -26.0 | -25.6 | 18.8 |
| OCc1cocc1Br + O[N+](=O)[O-] (nitric acid) -> O=[N+]([O-])c1occ(CO)c1Br + O (water) | -22.3 | -20.9 | 15.3 |
| OCc1cocc1Br + Cl (hydrogen chloride) -> OCc1cocc1Cl + Br (hydrogen bromide) | 1.7 | 1.7 | -1.2 |
| OCc1cocc1F + ClCl (chlorine) -> OC(Cl)c1cocc1F + Cl (hydrogen chloride) | -32.2 | -31.4 | 23.0 |
| OCc1cocc1F + O[N+](=O)[O-] (nitric acid) -> O=[N+]([O-])c1occ(CO)c1F + O (water) | -22.9 | -21.8 | 16.0 |
| OCc1cocc1F + C (methane) -> CO (methanol) + Cc1cocc1F | 3.5 | 1.4 | -1.0 |
| OCc1cocc1F + O[N+](=O)[O-] (nitric acid) -> O=[N+]([O-])c1occ(F)c1CO + O (water) | -26.5 | -24.4 | 17.9 |
| OCc1cocc1S + ClCl (chlorine) -> OC(Cl)c1cocc1S + Cl (hydrogen chloride) | -33.2 | -32.2 | 23.6 |
| OCc1cocc1S + C (methane) -> CO (methanol) + Cc1cocc1S | 6.4 | 3.5 | -2.6 |
| OCc1cocc1S + O[N+](=O)[O-] (nitric acid) -> O=[N+]([O-])c1occ(S)c1CO + O (water) | -25.4 | -23.9 | 17.5 |
| OCc1cocc1S -> O=Cc1cocc1S + [H][H] (hydrogen) | 15.1 | 6.7 | -4.9 |
| Oc1cocc1Cl + O[N+](=O)[O-] (nitric acid) -> O=[N+]([O-])c1occ(O)c1Cl + O (water) | -22.8 | -21.5 | 15.8 |
| Oc1cocc1Cl + O[N+](=O)[O-] (nitric acid) -> O=[N+]([O-])c1occ(Cl)c1O + O (water) | -29.4 | -27.5 | 20.1 |
| Oc1cocc1Cl + ClCl (chlorine) -> Oc1c(Cl)coc1Cl + Cl (hydrogen chloride) | -25.5 | -25.1 | 18.4 |
| Oc1cocc1Cl + ClCl (chlorine) -> Oc1coc(Cl)c1Cl + Cl (hydrogen chloride) | -26.0 | -25.7 | 18.8 |
| Oc1cocc1F + O[N+](=O)[O-] (nitric acid) -> O=[N+]([O-])c1occ(F)c1O + O (water) | -30.0 | -27.9 | 20.5 |
| Oc1cocc1F + O[N+](=O)[O-] (nitric acid) -> O=[N+]([O-])c1occ(O)c1F + O (water) | -22.6 | -21.4 | 15.7 |
| Oc1cocc1F + ClCl (chlorine) -> Oc1coc(Cl)c1F + Cl (hydrogen chloride) | -25.3 | -24.9 | 18.3 |
| Oc1cocc1F + ClCl (chlorine) -> Oc1c(F)coc1Cl + Cl (hydrogen chloride) | -25.9 | -25.5 | 18.7 |
| Oc1cocc1O + ClCl (chlorine) -> Oc1coc(Cl)c1O + Cl (hydrogen chloride) | -27.5 | -26.9 | 19.7 |
| Oc1cocc1O + O[N+](=O)[O-] (nitric acid) -> O=[N+]([O-])c1occ(O)c1O + O (water) | -32.6 | -30.3 | 22.2 |